Isomers, computed (gas phase, 298.15 K):

**C10H9NO3 (±0.6 kcal/mol)**

isomer: relative enthalpy (kcal/mol)
O=[N+]([O-])/C=C/C=C/C=C/c1ccco1: 11.1
O=[N+]([O-])/C=C/C=C/Oc1ccccc1: 0.0

**C11H16N2O (±0.2 kcal/mol)**

CO/C(Cc1ccc(C)cc1)=N/CN: 0.0
CO/C(Cc1ccc(C)cc1)=N\CN: 4.0

**C6H10O2S (±0.19 kcal/mol)**

C=C(C)[C@H]1O[C@@H]1[S@@](C)=O: 0.5
C=C(C)[C@H]1O[C@H]1[S@](C)=O: 1.1
C=C(C)[C@H]1O[C@@H]1[S@](C)=O: 0.0
C=C(C)[C@H]1O[C@H]1[S@@](C)=O: 2.9

**C13H11NO2 (±0.3 kcal/mol)**

CC(=O)[C@H](C=O)/C=C\c1ccc(C#N)cc1: 0.9
CC(=O)[C@H](C=O)/C=C/c1ccc(C#N)cc1: 0.0

**C5H8N2O3S (±0.5 kcal/mol)**

O=C(O)CNC(=S)N[C@H]1CO1: 0.0
CC(=O)NC(=S)NOC(C)=O: 0.6

**C3H8OS (±0.2 kcal/mol)**

CC[S@](C)=O: 14.9
CSCCO: 4.9
CC[C@H](O)S: 0.0
CCOCS: 10.8

**C5H7F2NOS (±0.2 kcal/mol)**

CSCC(=O)/N=C\C(F)F: 1.9
CSCC(=O)/N=C/C(F)F: 0.0

**C8H9BrO (±0.2 kcal/mol)**

Br[C@H]1CC[C@@H]1c1ccco1: 0.0
Br[C@H]1CC[C@H]1c1ccco1: 2.1